Calculated reaction thermochemistry (gas phase, 298.15 K, from a machine-learned potential, ±0.03 eV):

reaction: type | reaction enthalpy (eV) | ΔG (eV) | log10 K
CC(=O)OCSCC(C)(C)C + chlorine (ClCl) ⇌ CC(=O)OCSC(Cl)C(C)(C)C + hydrogen chloride (Cl): chlorination of a saturated carbon | -1.257 | -1.236 | 20.9
CC(=O)OCSCC(C)(C)C + hydrogen peroxide (OO) ⇌ CC(=O)OCS(=O)CC(C)(C)C + water (O): oxidation of the sulfur atom with hydrogen peroxide | -2.078 | -2.039 | 34.5
CC(=O)OCSCC(C)C + chlorine (ClCl) ⇌ CC(=O)OCSC(Cl)C(C)C + hydrogen chloride (Cl): chlorination of a saturated carbon | -1.321 | -1.274 | 21.5
CC(=O)OCSCC(C)C + chlorine (ClCl) ⇌ CC(C)CSCOC(=O)CCl + hydrogen chloride (Cl): chlorination of a saturated carbon | -0.990 | -0.931 | 15.7
CC(=O)OCSCC=O + hydrogen ([H][H]) ⇌ CC(=O)OCSCCO: hydrogenation of the C=O bond | -0.817 | -0.453 | 7.7
CC(=O)OCSCC=O + hydrogen peroxide (OO) ⇌ CC(=O)OCS(=O)CC=O + water (O): oxidation of the sulfur atom with hydrogen peroxide | -2.020 | -1.995 | 33.7
CC(=O)OCSCF + methane (C) ⇌ ethane (CC) + O=COCSCF: exchange of groups with methane | 0.500 | 0.473 | -8.0
CC(=O)OCSCF + water (O) ⇌ acetic acid (CC(=O)O) + OCSCF: hydrolysis of the C(=O)-O bond | 0.093 | 0.026 | -0.4